# Calculated bonds broken and formed (gas phase, 298.15 K, bond dissociation enthalpies in kcal/mol, ±0.6 kcal/mol)

OCCc1cccc(Cc2ccccc2)c1 + N -> Nc1ccccc1 + Cc1cccc(CCO)c1
Broken: C-C in OCCc1cccc(Cc2ccccc2)c1 90.8, N-H in N 107.2
Formed: C-N in Nc1ccccc1 103.9, C-H in Cc1cccc(CCO)c1 89.5
ΔH = 198.0 - 193.4 = 4.6 kcal/mol